Reaction energies, computed (isolated molecules, 298.15 K, from a machine-learned potential, ±4 kJ/mol)

reaction                                                            heat of reaction (kJ/mol)  Gibbs energy of reaction (kJ/mol)
CN(C)c1ccc2cc(C(=O)O)oc2c1 + CN -> CNC(=O)c1cc2ccc(N(C)C)cc2o1 + O  -39.2                      -37.5
CN(C)c1ccc2cc(C(=O)O)oc2c1 -> CN(C)c1ccc2ccoc2c1 + O=C=O            -20.0                      -64.1